## Computed bonds broken and formed (isolated molecules, 298.15 K, bond dissociation enthalpies in kJ/mol, ±3 kJ/mol)

CC(C)(C)C(Oc1ccccc1)c1cnc[nH]1 + CCl (chloromethane) → CC(Oc1ccccc1)C(C)(C)C + Clc1cnc[nH]1; broken C-C in CC(C)(C)C(Oc1ccccc1)c1cnc[nH]1 457.4, C-Cl in CCl (chloromethane) 349.7; formed C-C in CC(Oc1ccccc1)C(C)(C)C 361.3, C-Cl in Clc1cnc[nH]1 422.1; ΔH 807.1 - 783.4 = 23.7 kJ/mol